**Enthalpies of isomers (calculated, gas phase, 298.15 K)**

C7H10O5 (±0.01 eV):

{"isomer": "COC[C@@H]1COC(=O)[C@H]1C(=O)O", "enthalpy_above_the_lowest_of_these_ev": 0.000}
{"isomer": "COC[C@@H]1COC(=O)[C@@H]1C(=O)O", "enthalpy_above_the_lowest_of_these_ev": 0.082}

C17H15N5O (±0.04 eV):

{"isomer": "O=C(N[C@@H]1NCCc2ccnnc21)c1ccc2ccccc2n1", "enthalpy_above_the_lowest_of_these_ev": 0.163}
{"isomer": "O=C(c1ccccc1)N(CNc1cncnn1)c1ccccc1", "enthalpy_above_the_lowest_of_these_ev": 0.861}
{"isomer": "O=C(Nc1cccnn1)[C@@H]1CCc2c(ccc3cncnc23)C1", "enthalpy_above_the_lowest_of_these_ev": 0.000}
{"isomer": "O=C(Nc1ccccc1)Nc1ccc(/C=C\\c2ccc[nH]2)nn1", "enthalpy_above_the_lowest_of_these_ev": 0.374}
{"isomer": "O=C(Cc1nn[nH]c1Cc1cnccn1)c1cccc2c1CC2", "enthalpy_above_the_lowest_of_these_ev": 2.035}
{"isomer": "O=C(Cc1nnc2c(n1)CCCC2)c1ncc2ccccc2n1", "enthalpy_above_the_lowest_of_these_ev": 0.675}

C13H22O3S (±0.012 eV):

{"isomer": "CC(=O)[C@@H]1CCC[C@@]2(O)SCC[C@H](CCO)[C@@H]12", "enthalpy_above_the_lowest_of_these_ev": 0.000}
{"isomer": "CC(=O)[C@@H]1CCC[C@]2(O)SCC[C@@H](CCO)[C@H]12", "enthalpy_above_the_lowest_of_these_ev": 0.314}
{"isomer": "CC(=O)[C@@H]1CCC[C@@]2(O)SCC[C@@H](CCO)[C@@H]12", "enthalpy_above_the_lowest_of_these_ev": 0.013}
{"isomer": "CC(=O)[C@@H]1CCC[C@@]2(O)SCC[C@@H](CCO)[C@H]12", "enthalpy_above_the_lowest_of_these_ev": 0.065}

C13H23BO3S (±0.012 eV):

{"isomer": "OB(O)[C@@H]1C[C@H]2C[C@@]2(SC2CCCCCCC2)O1", "enthalpy_above_the_lowest_of_these_ev": 0.000}
{"isomer": "OB(O)[C@@H]1C[C@@H]2C[C@]2(SC2CCCCCCC2)O1", "enthalpy_above_the_lowest_of_these_ev": 0.048}

C14H26BN3O3 (±0.013 eV):

{"isomer": "O=C(N[C@@H]1CCC[C@@H]2CCCC[C@H]21)[C@@H]1NC[C@@H](B(O)O)N1", "enthalpy_above_the_lowest_of_these_ev": 0.201}
{"isomer": "O=C(N[C@@H]1CCC[C@@H]2CCCC[C@@H]21)[C@H]1NC[C@@H](B(O)O)N1", "enthalpy_above_the_lowest_of_these_ev": 0.129}
{"isomer": "O=C(N[C@@H]1CCC[C@H]2CCCC[C@@H]21)[C@@H]1NC[C@H](B(O)O)N1", "enthalpy_above_the_lowest_of_these_ev": 0.000}

C12H23N3S2 (±0.012 eV):

{"isomer": "CN(C)C1(/N=N/[C@@H]2SCC[C@H]2S)CCCCC1", "enthalpy_above_the_lowest_of_these_ev": 0.000}
{"isomer": "CN(C)C1(/N=N/[C@@H]2SCC[C@@H]2S)CCCCC1", "enthalpy_above_the_lowest_of_these_ev": 0.058}

C10H17PS (±0.02 eV):

{"isomer": "CP(C)c1ccc(C(C)(C)C)s1", "enthalpy_above_the_lowest_of_these_ev": 0.000}
{"isomer": "C=C[C@@H](S/C=C/C(=C)C)P(C)C", "enthalpy_above_the_lowest_of_these_ev": 1.786}
{"isomer": "C=C[C@@H](S/C=C/P(C)C)C1CC1", "enthalpy_above_the_lowest_of_these_ev": 2.315}

C7H12BrNO2 (±0.02 eV):

{"isomer": "CO/C(CCC(C)=O)=N/CBr", "enthalpy_above_the_lowest_of_these_ev": 1.360}
{"isomer": "COC(=O)[C@@H]1CCC[C@@H](Br)N1", "enthalpy_above_the_lowest_of_these_ev": 0.391}
{"isomer": "CC(=O)O[C@@H]1CCC[C@H](Br)N1", "enthalpy_above_the_lowest_of_these_ev": 0.000}